Computed reaction enthalpies from bond strengths (isolated molecules, 298.15 K, bond dissociation enthalpies in kcal/mol, ±0.6 kcal/mol):

CC(=O)c1ccc2c(C(=O)O)c[nH]c2c1 + ClCl -> Cl + CC(=O)c1cc2[nH]cc(C(=O)O)c2cc1Cl: ΔH -24.3 kcal/mol
  broken: H-C in CC(=O)c1ccc2c(C(=O)O)c[nH]c2c1 112.2, Cl-Cl in ClCl 57.8
  formed: H-Cl in Cl 103.0, C-Cl in CC(=O)c1cc2[nH]cc(C(=O)O)c2cc1Cl 91.3